# Calculated bond strengths (isolated molecules, 298.15 K, some bonds left out, from a machine-learned potential, ±0.4 kcal/mol)

## C[Si](C)(C)C1=CC1

bond  radicals formed                             bond dissociation enthalpy (kcal/mol)
C-H   C[Si](C)(C)C1=[C]C1 + hydrogen atom, [H]    106.3
C-Si  C[Si](C)C + [C]1=CC1                        106.2
C-H   [CH2][Si](C)(C)C1=CC1 + hydrogen atom, [H]  101.5
C-H   C[Si](C)(C)C1=C[CH]1 + hydrogen atom, [H]   99.5
C-Si  methyl radical, [CH3] + C[Si](C)C1=CC1      91.1

## C#CCCC(=O)Br

bond  radicals formed                       bond dissociation enthalpy (kcal/mol)
C-H   [C]#CCCC(=O)Br + hydrogen atom, [H]   133.6
C-C   [C]#C + [CH2]CC(=O)Br                 124.8
C-H   C#CC[CH]C(=O)Br + hydrogen atom, [H]  94.3
C-H   C#C[CH]CC(=O)Br + hydrogen atom, [H]  89.9
C-C   C#C[CH2] + [CH2]C(=O)Br               74.3
C-Br  C#CCC[C]=O + bromine atom, [Br]       69.4

## COC(=O)CC(O)CS

bond  radicals formed                             bond dissociation enthalpy (kcal/mol)
O-H   COC(=O)CC([O])CS + hydrogen atom, [H]       108.4
C-O   methoxy radical, C[O] + O=[C]CC(O)CS        101.6
C-H   [CH2]OC(=O)CC(O)CS + hydrogen atom, [H]     100.2
C-O   COC(=O)C[CH]CS + hydroxyl radical, [OH]     97.1
C-H   COC(=O)CC(O)[CH]S + hydrogen atom, [H]      96.2
C-H   COC(=O)[CH]C(O)CS + hydrogen atom, [H]      96.0
C-C   CO[C]=O + [CH2]C(O)CS                       95.5
C-H   COC(=O)C[C](O)CS + hydrogen atom, [H]       93.8
C-O   methyl radical, [CH3] + [O]C(=O)CC(O)CS     89.4
S-H   COC(=O)CC(O)C[S] + hydrogen atom, [H]       87.0
C-C   [CH2]C(=O)OC + O[CH]CS                      83.4
C-C   COC(=O)C[CH]O + [CH2]S                      80.8
C-S   [CH2]C(O)CC(=O)OC + sulfanyl radical, [SH]  76.1

## CC(C)CC(N)CN

bond  radicals formed                          bond dissociation enthalpy (kcal/mol)
C-H   [CH2]C(C)CC(N)CN + hydrogen atom, [H]    101.7
N-H   CC(C)CC(N)C[NH] + hydrogen atom, [H]     99.9
N-H   CC(C)CC([NH])CN + hydrogen atom, [H]     99.6
C-H   CC(C)[CH]C(N)CN + hydrogen atom, [H]     99.5
C-H   C[C](C)CC(N)CN + hydrogen atom, [H]      96.3
C-H   CC(C)CC(N)[CH]N + hydrogen atom, [H]     91.1
C-H   CC(C)C[C](N)CN + hydrogen atom, [H]      90.1
C-C   methyl radical, [CH3] + C[CH]CC(N)CN     88.0
C-C   isopropyl radical, C[CH]C + [CH2]C(N)CN  87.0
C-N   CC(C)C[CH]CN + amino radical, [NH2]      86.7
C-N   [CH2]C(N)CC(C)C + amino radical, [NH2]   86.6
C-C   [CH2]C(C)C + N[CH]CN                     80.9
C-C   CC(C)C[CH]N + [CH2]N                     75.8